Calculated tautomeric equilibria (gas phase, 298.15 K, ±0.016 eV)

tautomer A	tautomer B	ΔH (A to B) (eV)	ΔG (A to B) (eV)	B at equilibrium (%)
O=C(CO)CC1CC1	O=CC(O)CC1CC1	0.144	0.164	<1
O=C(CO)CC1CC1	OC=C(O)CC1CC1	0.394	0.414	<1
O=C(CO)CC1CC1	OCC(O)=CC1CC1	0.455	0.459	<1
NS(=O)(=O)CC=O	NS(=O)(=O)C=CO	0.081	0.131	<1
C=CCC(=O)OC=C	C=CC=C(O)OC=C	0.943	0.938	<1
CN(C)CC=CN	CN(C)CCC=N	0.059	0.038	19
CCCOC(=O)C(C)O	CCCOC(O)C(C)=O	0.584	0.564	<1
CCCOC(=O)C(C)O	CCCOC(O)=C(C)O	1.152	1.142	<1
CCCOC(=O)C(C)O	C=C(O)C(O)OCCC	1.087	1.105	<1
NCC=O	N=CCO	0.175	0.207	<1
NCC=O	NC=CO	0.210	0.232	<1
O=C(O)C(CO)CO	OCC(CO)=C(O)O	1.074	1.016	<1